# Bond strengths, computed (isolated molecules, 298.15 K, some bonds left out, ±1.9 kJ/mol)

## O=C(CO)C(O)F

bond: radicals formed; bond dissociation enthalpy (kJ/mol)
C-C: O=[C]C(O)F + [CH2]O; 354
C-O: [CH2]C(=O)C(O)F + [OH]; 366
C-C: O=[C]CO + O[CH]F; 350
C-O: O=C([CH]F)CO + [OH]; 394
C-F: O=C([CH]O)CO + [F]; 413
C-H: O=C([CH]O)C(O)F + [H]; 332
O-H: [O]CC(=O)C(O)F + [H]; 453
C-H: O=C(CO)[C](O)F + [H]; 356
O-H: [O]C(F)C(=O)CO + [H]; 437

## O=C(CO)C(O)S

C-C: O=[C]C(O)S + [CH2]O; 354
C-O: [CH2]C(=O)C(O)S + [OH]; 368
C-C: O=[C]CO + O[CH]S; 332
C-O: O=C([CH]S)CO + [OH]; 325
C-S: O=C([CH]O)CO + [SH]; 235
C-H: O=C([CH]O)C(O)S + [H]; 335
O-H: [O]CC(=O)C(O)S + [H]; 450
C-H: O=C(CO)[C](O)S + [H]; 337
O-H: [O]C(S)C(=O)CO + [H]; 445
S-H: O=C(CO)C(O)[S] + [H]; 368

## O=C(CO)C(O)[N+](=O)[O-]

C-C: O=[C]C(O)[N+](=O)[O-] + [CH2]O; 359
C-O: [CH2]C(=O)C(O)[N+](=O)[O-] + [OH]; 365
C-C: O=[C]CO + O=[N+]([O-])[CH]O; 295
C-O: O=C([CH][N+](=O)[O-])CO + [OH]; 395
C-H: O=C([CH]O)C(O)[N+](=O)[O-] + [H]; 330
O-H: [O]CC(=O)C(O)[N+](=O)[O-] + [H]; 455
C-H: O=C(CO)[C](O)[N+](=O)[O-] + [H]; 358
O-H: [O]C(C(=O)CO)[N+](=O)[O-] + [H]; 456
C-N: O=C([CH]O)CO + O=[N+][O-]; 171

## O=C(CO)C(O)[SiH3]

C-C: O=[C]C(O)[SiH3] + [CH2]O; 351
C-O: [CH2]C(=O)C(O)[SiH3] + [OH]; 371
C-C: O=[C]CO + O[CH][SiH3]; 333
C-O: O=C([CH][SiH3])CO + [OH]; 355
C-Si: O=C([CH]O)CO + [SiH3]; 271
C-H: O=C([CH]O)C(O)[SiH3] + [H]; 338
O-H: [O]CC(=O)C(O)[SiH3] + [H]; 450
C-H: O=C(CO)[C](O)[SiH3] + [H]; 327
O-H: [O]C([SiH3])C(=O)CO + [H]; 414
Si-H: O=C(CO)C(O)[SiH2] + [H]; 387

## O=C(CO)C(O)c1ccc(Cl)cc1

C-C: O=[C]C(O)c1ccc(Cl)cc1 + [CH2]O; 355
C-O: [CH2]C(=O)C(O)c1ccc(Cl)cc1 + [OH]; 370
C-C: O=[C]CO + O[CH]c1ccc(Cl)cc1; 297
C-O: O=C([CH]c1ccc(Cl)cc1)CO + [OH]; 327
C-C: O=C([CH]O)CO + Clc1cc[c]cc1; 355
C-Cl: O=C(CO)C(O)c1cc[c]cc1 + [Cl]; 405
C-H: O=C([CH]O)C(O)c1ccc(Cl)cc1 + [H]; 336
O-H: [O]CC(=O)C(O)c1ccc(Cl)cc1 + [H]; 450
C-H: O=C(CO)[C](O)c1ccc(Cl)cc1 + [H]; 311
O-H: [O]C(C(=O)CO)c1ccc(Cl)cc1 + [H]; 449
C-H: O=C(CO)C(O)c1[c]cc(Cl)cc1 + [H]; 472
C-H: O=C(CO)C(O)c1c[c]c(Cl)cc1 + [H]; 480

## O=C(CO)C(O)c1ccc([N+](=O)[O-])cc1

C-C: O=[C]C(O)c1ccc([N+](=O)[O-])cc1 + [CH2]O; 353
C-O: [CH2]C(=O)C(O)c1ccc([N+](=O)[O-])cc1 + [OH]; 369
C-C: O=[C]CO + O=[N+]([O-])c1ccc([CH]O)cc1; 287
C-O: O=C([CH]c1ccc([N+](=O)[O-])cc1)CO + [OH]; 330
C-C: O=C([CH]O)CO + O=[N+]([O-])c1cc[c]cc1; 353
C-H: O=C([CH]O)C(O)c1ccc([N+](=O)[O-])cc1 + [H]; 335
O-H: [O]CC(=O)C(O)c1ccc([N+](=O)[O-])cc1 + [H]; 450
C-H: O=C(CO)[C](O)c1ccc([N+](=O)[O-])cc1 + [H]; 312
O-H: [O]C(C(=O)CO)c1ccc([N+](=O)[O-])cc1 + [H]; 452
C-H: O=C(CO)C(O)c1[c]cc([N+](=O)[O-])cc1 + [H]; 474
C-H: O=C(CO)C(O)c1c[c]c([N+](=O)[O-])cc1 + [H]; 485
C-N: O=C(CO)C(O)c1cc[c]cc1 + O=[N+][O-]; 305

## O=C(CO)C(O)c1ccco1

C-C: O=[C]C(O)c1ccco1 + [CH2]O; 356
C-O: [CH2]C(=O)C(O)c1ccco1 + [OH]; 370
C-C: O=[C]CO + O[CH]c1ccco1; 286
C-O: O=C([CH]c1ccco1)CO + [OH]; 311
C-C: O=C([CH]O)CO + [c]1ccco1; 385
C-H: O=C([CH]O)C(O)c1ccco1 + [H]; 336
O-H: [O]CC(=O)C(O)c1ccco1 + [H]; 452
C-H: O=C(CO)[C](O)c1ccco1 + [H]; 296
O-H: [O]C(C(=O)CO)c1ccco1 + [H]; 459
C-H: O=C(CO)C(O)c1[c]cco1 + [H]; 503
C-H: O=C(CO)C(O)c1c[c]co1 + [H]; 502
C-H: O=C(CO)C(O)c1cc[c]o1 + [H]; 503

## C=C(C)C(Br)CO

C-C: C=[C]C(Br)CO + [CH3]; 414
C-C: C=[C]C + OC[CH]Br; 415
C-Br: C=C(C)[CH]CO + [Br]; 255
C-C: C=C(C)[CH]Br + [CH2]O; 314
C-O: [CH2]C(Br)C(=C)C + [OH]; 389
C-H: [CH]=C(C)C(Br)CO + [H]; 469
C-H: [CH2]C(=C)C(Br)CO + [H]; 376
C-H: C=C(C)[C](Br)CO + [H]; 370
O-H: C=C(C)C(Br)C[O] + [H]; 446